Bond lengths and angles of O=C(O)[C@@H]1CCC[C@@]2(Cl)SC[C@H](S)[C@]12O, calculated (isolated molecules, atoms numbered as in the SMILES, hydrogens last)

bond: length (Å)
O1=C2: 1.203
C2-O3: 1.351
C2-C4: 1.514
C4-C5: 1.547
C5-C6: 1.526
C6-C7: 1.529
C7-C8: 1.518
C8-Cl9: 1.805
C8-S10: 1.812
S10-C11: 1.824
C11-C12: 1.550
C12-S13: 1.809
C12-C14: 1.551
C14-O15: 1.431
C14-C4: 1.540
C14-C8: 1.552
O3-H16: 0.966
C4-H17: 1.089
C5-H18: 1.091
C5-H19: 1.089
C6-H20: 1.090
C6-H21: 1.090
C7-H22: 1.089
C7-H23: 1.091
C11-H24: 1.087
C11-H25: 1.086
C12-H26: 1.089
S13-H27: 1.338
O15-H28: 0.968

angle: value (degrees)
O1-C2-O3: 121.9
O1-C2-C4: 127.7
O3-C2-C4: 110.0
C2-C4-C5: 107.9
C2-C4-C14: 121.2
C5-C4-C14: 108.9
C4-C5-C6: 113.3
C5-C6-C7: 111.7
C6-C7-C8: 109.7
C7-C8-Cl9: 108.3
C7-C8-S10: 115.3
C7-C8-C14: 111.9
Cl9-C8-S10: 107.4
Cl9-C8-C14: 111.7